## Conformers, computed (gas phase, atoms numbered as in the SMILES, hydrogens last, from a machine-learned potential, ±0.004 eV)

### CC(=O)/C=C(/O)CO

conformer: shape, relative energy (eV)
1: C1-C2-C4-C5 179°; C4-C5-O6-H13 180°; C4-C5-C7-O8 -179°; C5-C7-O8-H16 -124°; hydrogen bond O6-H···O8 1.85 Å, 0.000
2: C1-C2-C4-C5 -179°; C4-C5-O6-H13 -180°; C4-C5-C7-O8 176°; C5-C7-O8-H16 -109°; hydrogen bond O6-H···O8 1.87 Å, 0.000
3: C1-C2-C4-C5 -171°; C4-C5-O6-H13 0°; C4-C5-C7-O8 -64°; C5-C7-O8-H16 73°; hydrogen bond O8-H···O3 1.90 Å, 0.051

16
CC(=O)/C=C(/O)CO conformer 1, 0.000 eV
C 1.3729 -2.1306 1.2454
C 0.7577 -0.8113 0.8497
O 0.9362 0.1950 1.5249
C -0.0462 -0.8184 -0.3661
C -0.6672 0.2862 -0.8259
O -1.3859 0.2334 -1.9529
C -0.6395 1.6427 -0.1546
O -1.4344 2.5443 -0.9280
H 1.9618 -2.0053 2.1481
H 2.0033 -2.5055 0.4388
H 0.5892 -2.8696 1.4136
H -0.1507 -1.7362 -0.9270
H -1.7393 1.1284 -2.0841
H 0.3868 1.9872 -0.0556
H -1.0481 1.5648 0.8500
H -0.8965 3.2949 -1.1765

16
CC(=O)/C=C(/O)CO conformer 2, 0.000 eV
C -1.4544 -2.2816 0.7964
C -0.8954 -1.0700 0.0924
O -1.4374 -0.6180 -0.9086
C 0.3115 -0.4920 0.6712
C 0.9016 0.6072 0.1609
O 2.0104 1.0983 0.7271
C 0.4243 1.3716 -1.0565
O 1.2518 2.5218 -1.2411
H -1.6350 -2.0577 1.8476
H -0.7292 -3.0950 0.7582
H -2.3774 -2.5903 0.3164
H 0.7535 -0.9535 1.5428
H 2.2490 1.8816 0.2049
H -0.6247 1.6336 -0.9514
H 0.5072 0.7410 -1.9384
H 0.7440 3.3030 -1.0219

16
CC(=O)/C=C(/O)CO conformer 3, 0.051 eV
C 0.0303 -2.5215 -0.4512
C 0.2169 -1.0270 -0.5040
O 0.7613 -0.5040 -1.4691
C -0.2888 -0.2832 0.6469
C -0.3734 1.0635 0.7049
O -0.8981 1.7043 1.7684
C 0.0669 2.0324 -0.3636
O 1.4504 1.9895 -0.6038
H 0.4139 -2.9700 -1.3614
H 0.5594 -2.9273 0.4115
H -1.0249 -2.7657 -0.3303
H -0.6504 -0.8652 1.4871
H -1.1762 1.0611 2.4283
H -0.1763 3.0339 -0.0181
H -0.5023 1.8244 -1.2737
H 1.5913 1.1550 -1.0720

### CC(=O)/C=C(\O)CO

1: C1-C2-C4-C5 180°; C4-C5-O6-H13 1°; C4-C5-C7-O8 5°; C5-C7-O8-H16 71°; hydrogen bond O6-H···O3 1.65 Å, 0.000
2: C1-C2-C4-C5 180°; C4-C5-O6-H13 0°; C4-C5-C7-O8 -130°; C5-C7-O8-H16 -49°; hydrogen bond O6-H···O3 1.65 Å, 0.001
3: C1-C2-C4-C5 -180°; C4-C5-O6-H13 0°; C4-C5-C7-O8 1°; C5-C7-O8-H16 -179°; hydrogen bond O6-H···O3 1.65 Å, 0.016

16
CC(=O)/C=C(\O)CO conformer 1, 0.000 eV
C 2.6001 -0.0219 -0.7436
C 1.1273 0.1517 -0.9825
O 0.7139 0.5131 -2.0918
C 0.2240 -0.1136 0.1167
C -1.1150 0.0314 -0.0505
O -1.6704 0.4117 -1.1921
C -2.1346 -0.2157 1.0223
O -1.5812 -0.5038 2.2840
H 2.8059 -1.0453 -0.4308
H 2.9215 0.6357 0.0638
H 3.1507 0.2075 -1.6501
H 0.6025 -0.4533 1.0667
H -0.9167 0.5372 -1.8268
H -2.8068 0.6456 1.0512
H -2.7309 -1.0801 0.7323
H -1.1902 0.2998 2.6314

16
CC(=O)/C=C(\O)CO conformer 2, 0.001 eV
C -0.4912 -0.8773 -2.6276
C 0.2937 -0.4048 -1.4382
O 1.5116 -0.2057 -1.5307
C -0.4147 -0.1894 -0.1928
C 0.2510 0.2289 0.9126
O 1.5570 0.4708 0.9223
C -0.3786 0.4507 2.2533
O -0.0373 1.7129 2.7847
H -1.2986 -0.1771 -2.8409
H 0.1612 -0.9660 -3.4899
H -0.9472 -1.8424 -2.4071
H -1.4799 -0.3514 -0.1427
H 1.8728 0.2885 -0.0025
H -0.0555 -0.3571 2.9189
H -1.4609 0.4160 2.1675
H 0.9166 1.8034 2.7129

16
CC(=O)/C=C(\O)CO conformer 3, 0.016 eV
C 0.7240 -2.6208 -0.4687
C 0.4149 -1.4421 0.4097
O 0.4831 -1.5500 1.6419
C 0.0425 -0.1981 -0.2271
C -0.2347 0.8928 0.5285
O -0.1893 0.8975 1.8542
C -0.6212 2.2276 -0.0209
O -0.6847 2.1633 -1.4291
H 0.9990 -3.4739 0.1427
H 1.5376 -2.3710 -1.1494
H -0.1461 -2.8644 -1.0781
H -0.0142 -0.1210 -1.2998
H 0.0750 -0.0251 2.1118
H -1.5838 2.5011 0.4198
H 0.1218 2.9536 0.3214
H -0.9238 3.0305 -1.7569

### NC[C@]12CC[C@@H]1C[C@H]1CNCC[C@@H]12

1: H14-N1-C2-C3 61°; N1-C2-C3-C4 -73°; C7 on C8 equatorial; C3 on C13 equatorial, 0.000
2: H14-N1-C2-C3 177°; N1-C2-C3-C4 -70°; C7 on C8 equatorial; C3 on C13 equatorial, 0.027
3: H14-N1-C2-C3 -169°; N1-C2-C3-C4 46°; C7 on C8 equatorial; C3 on C13 equatorial, 0.132
4: H14-N1-C2-C3 170°; N1-C2-C3-C4 159°; C7 on C8 equatorial; C3 on C13 equatorial, 0.152
5: H14-N1-C2-C3 -68°; N1-C2-C3-C4 46°; C7 on C8 equatorial; C3 on C13 equatorial, 0.157

### C[C@]1(CSc2ccn[nH]2)NC[C@H](F)[C@H]1/C=N/O

1: C1-C2-C3-S4 -55°; C2-C3-S4-C5 -97°; C3-S4-C5-C6 -125°; C12-C14-C15-N16 19°; C15-N16-O17-H32 180°; hydrogen bond N9-H···N10 2.00 Å, 0.000
2: C1-C2-C3-S4 -56°; C2-C3-S4-C5 -93°; C3-S4-C5-C6 -119°; C12-C14-C15-N16 11°; C15-N16-O17-H32 179°; hydrogen bond N9-H···N10 2.05 Å, 0.009
3: C1-C2-C3-S4 -170°; C2-C3-S4-C5 98°; C3-S4-C5-C6 129°; C12-C14-C15-N16 -3°; C15-N16-O17-H32 -178°; hydrogen bond N9-H···N10 2.01 Å, 0.027
4: C1-C2-C3-S4 55°; C2-C3-S4-C5 121°; C3-S4-C5-C6 75°; C12-C14-C15-N16 -127°; C15-N16-O17-H32 161°, 0.124
5: C1-C2-C3-S4 46°; C2-C3-S4-C5 77°; C3-S4-C5-C6 -111°; C12-C14-C15-N16 -122°; C15-N16-O17-H32 167°, 0.149